Conformers (calculated, isolated molecules, atoms numbered as in the SMILES, hydrogens last, ±0.1 kcal/mol)

CC(=O)CCOC(=O)/C=C\c1ccncc1:

conformer: shape | ΔE (kcal/mol)
- 1: C1-C2-C4-C5 163°; C2-C4-C5-O6 -74°; C4-C5-O6-C7 176°; C5-O6-C7-O8 1°; O6-C7-C9-C10 21° | 0.00
- 2: C1-C2-C4-C5 -130°; C2-C4-C5-O6 67°; C4-C5-O6-C7 179°; C5-O6-C7-O8 -2°; O6-C7-C9-C10 -37° | 0.34
- 3: C1-C2-C4-C5 178°; C2-C4-C5-O6 174°; C4-C5-O6-C7 79°; C5-O6-C7-O8 -1°; O6-C7-C9-C10 180° | 2.03
- 4: C1-C2-C4-C5 -167°; C2-C4-C5-O6 64°; C4-C5-O6-C7 76°; C5-O6-C7-O8 0°; O6-C7-C9-C10 -2° | 2.12
- 5: C1-C2-C4-C5 163°; C2-C4-C5-O6 -71°; C4-C5-O6-C7 175°; C5-O6-C7-O8 2°; O6-C7-C9-C10 179° | 2.40

CC(=O)COC(=O)/C=C\C#N:

- 1: C1-C2-C4-O5 175°; C2-C4-O5-C6 -71°; C4-O5-C6-O7 -8°; O5-C6-C8-C9 0° | 0.00
- 2: C1-C2-C4-O5 172°; C2-C4-O5-C6 -72°; C4-O5-C6-O7 -6°; O5-C6-C8-C9 174° | 0.03
- 3: C1-C2-C4-O5 -7°; C2-C4-O5-C6 -81°; C4-O5-C6-O7 -2°; O5-C6-C8-C9 -23° | 0.29
- 4: C1-C2-C4-O5 2°; C2-C4-O5-C6 -82°; C4-O5-C6-O7 2°; O5-C6-C8-C9 -176° | 0.91

CC(=O)COC(=O)/C=C/C(=O)O:

- 1: C1-C2-C4-O5 174°; C2-C4-O5-C6 -72°; C4-O5-C6-O7 -5°; O5-C6-C8-C9 -179°; C8-C9-C10-O11 0° | 0.00
- 2: C1-C2-C4-O5 173°; C2-C4-O5-C6 -72°; C4-O5-C6-O7 -6°; O5-C6-C8-C9 -180°; C8-C9-C10-O11 179° | 0.27
- 3: C1-C2-C4-O5 -3°; C2-C4-O5-C6 -80°; C4-O5-C6-O7 2°; O5-C6-C8-C9 -178°; C8-C9-C10-O11 0° | 0.43
- 4: C1-C2-C4-O5 172°; C2-C4-O5-C6 -71°; C4-O5-C6-O7 -7°; O5-C6-C8-C9 -5°; C8-C9-C10-O11 -1° | 0.52
- 5: C1-C2-C4-O5 -3°; C2-C4-O5-C6 -79°; C4-O5-C6-O7 3°; O5-C6-C8-C9 -178°; C8-C9-C10-O11 -179° | 0.80

CC(=O)COC(=O)/C=C\C(=O)O:

- 1: C1-C2-C4-O5 -177°; C2-C4-O5-C6 73°; C4-O5-C6-O7 6°; O5-C6-C8-C9 -176°; C8-C9-C10-O11 176°; hydrogen bond O12-H···O7 1.65 Å | 0.00
- 2: C1-C2-C4-O5 -6°; C2-C4-O5-C6 -78°; C4-O5-C6-O7 3°; O5-C6-C8-C9 -179°; C8-C9-C10-O11 179°; hydrogen bond O12-H···O7 1.66 Å | 1.24
- 3: C1-C2-C4-O5 -171°; C2-C4-O5-C6 69°; C4-O5-C6-O7 15°; O5-C6-C8-C9 25°; C8-C9-C10-O11 -130°; hydrogen bond O12-H···O3 1.91 Å | 1.65
- 4: C1-C2-C4-O5 170°; C2-C4-O5-C6 -72°; C4-O5-C6-O7 -1°; O5-C6-C8-C9 84°; C8-C9-C10-O11 2° | 1.81

CC(=O)COC(=O)/C=C\C(C)(C)C:

- 1: C1-C2-C4-O5 170°; C2-C4-O5-C6 -70°; C4-O5-C6-O7 -5°; O5-C6-C8-C9 -177°; C8-C9-C10-C11 -63° | 0.00
- 2: C1-C2-C4-O5 171°; C2-C4-O5-C6 -70°; C4-O5-C6-O7 -6°; O5-C6-C8-C9 -161°; C8-C9-C10-C11 -71° | 0.07
- 3: C1-C2-C4-O5 -6°; C2-C4-O5-C6 -78°; C4-O5-C6-O7 1°; O5-C6-C8-C9 -169°; C8-C9-C10-C11 174° | 0.08

CC(=O)COC(=O)/C=C/N(C)C:

- 1: C1-C2-C4-O5 -2°; C2-C4-O5-C6 -80°; C4-O5-C6-O7 2°; O5-C6-C8-C9 -179°; C8-C9-N10-C11 -163° | 0.00
- 2: C1-C2-C4-O5 -8°; C2-C4-O5-C6 -77°; C4-O5-C6-O7 2°; O5-C6-C8-C9 -180°; C8-C9-N10-C11 6° | 0.02
- 3: C1-C2-C4-O5 -166°; C2-C4-O5-C6 71°; C4-O5-C6-O7 4°; O5-C6-C8-C9 -179°; C8-C9-N10-C11 -162° | 0.66
- 4: C1-C2-C4-O5 -5°; C2-C4-O5-C6 -78°; C4-O5-C6-O7 3°; O5-C6-C8-C9 1°; C8-C9-N10-C11 162° | 1.06
- 5: C1-C2-C4-O5 164°; C2-C4-O5-C6 -70°; C4-O5-C6-O7 -6°; O5-C6-C8-C9 -6°; C8-C9-N10-C11 159° | 1.37